Conformers of N#C[C@H]1C[C@@H]([N+](=O)[O-])[C@H]1CCc1nccc2cnccc12 (calculated, isolated molecules, atoms numbered as in the SMILES, hydrogens last, machine-learned potential, ±0.4 kJ/mol)

| conformer | shape | relative energy (kJ/mol) |
| --- | --- | --- |
| 1 | C4-C5-N6-O7 7°; C5-C9-C10-C11 -178°; C9-C10-C11-C12 65°; C10-C11-C12-N13 -97° | 0.0 |
| 2 | C4-C5-N6-O7 8°; C5-C9-C10-C11 -177°; C9-C10-C11-C12 66°; C10-C11-C12-N13 -98° | 0.0 |
| 3 | C4-C5-N6-O7 19°; C5-C9-C10-C11 177°; C9-C10-C11-C12 174°; C10-C11-C12-N13 -95° | 0.8 |
| 4 | C4-C5-N6-O7 -163°; C5-C9-C10-C11 175°; C9-C10-C11-C12 70°; C10-C11-C12-N13 6° | 2.6 |
| 5 | C4-C5-N6-O7 -180°; C5-C9-C10-C11 -179°; C9-C10-C11-C12 179°; C10-C11-C12-N13 -5° | 3.7 |